**Computed deprotonation enthalpies of CS(=O)(=O)C1CCC(c2ccccc2)CC1 (gas phase, 298.15 K, ±3 kJ/mol)**

ion formed,atom,deprotonation enthalpy (kJ/mol)
[CH2-]S(=O)(=O)C1CCC(c2ccccc2)CC1,C,1524
CS(=O)(=O)[C-]1CCC(c2ccccc2)CC1,C,1533